**Calculated bonds broken and formed (gas phase, 298.15 K, bond dissociation enthalpies in kJ/mol, from a machine-learned potential, ±2 kJ/mol)**

COCCCCCC(C)C + hydrogen chloride (Cl) -> CC(C)CCCl + CCCOC: ΔH 20 kJ/mol
  broken: C-C in COCCCCCC(C)C 370, Cl-H in hydrogen chloride (Cl) 431
  formed: C-Cl in CC(C)CCCl 356, C-H in CCCOC 425